Bond strengths, calculated (isolated molecules, 298.15 K, some bonds left out, machine-learned potential, ±0.02 eV):

**C=Cc1nc(S(C)(=O)=O)co1**

| bond | radicals formed | bond dissociation enthalpy (eV) |
| --- | --- | --- |
| C-S | C=Cc1nc([S](=O)=O)co1 + methyl radical, [CH3] | 3.212 |
| C-S | C=Cc1n[c]co1 + C[S](=O)=O | 3.741 |
| C-H | [CH2]S(=O)(=O)c1coc(C=C)n1 + hydrogen atom, [H] | 4.545 |
| C-H | C=[C]c1nc(S(C)(=O)=O)co1 + hydrogen atom, [H] | 4.710 |
| C-H | [CH]=Cc1nc(S(C)(=O)=O)co1 + hydrogen atom, [H] | 4.908 |
| C-H | C=Cc1nc(S(C)(=O)=O)[c]o1 + hydrogen atom, [H] | 5.355 |
| C-C | vinyl radical, [CH]=C + CS(=O)(=O)c1co[c]n1 | 5.502 |

**C=CC=C(C(=O)C(=C)C)c1ccccc1**

| bond | radicals formed | bond dissociation enthalpy (eV) |
| --- | --- | --- |
| C-C | C=CC=[C]c1ccccc1 + C=C(C)[C]=O | 3.764 |
| C-H | [CH2]C(=C)C(=O)C(=CC=C)c1ccccc1 + hydrogen atom, [H] | 3.889 |
| C-C | C=CC=C([C]=O)c1ccccc1 + C=[C]C | 3.951 |
| C-H | C=[C]C=C(C(=O)C(=C)C)c1ccccc1 + hydrogen atom, [H] | 4.199 |
| C-C | C=[C]C(=O)C(=CC=C)c1ccccc1 + methyl radical, [CH3] | 4.261 |
| C-H | C=C[C]=C(C(=O)C(=C)C)c1ccccc1 + hydrogen atom, [H] | 4.402 |
| C-H | [CH]=C(C)C(=O)C(=CC=C)c1ccccc1 + hydrogen atom, [H] | 4.811 |
| C-H | [CH]=CC=C(C(=O)C(=C)C)c1ccccc1 + hydrogen atom, [H] | 4.851 |
| C-C | C=CC=[C]C(=O)C(=C)C + phenyl radical, [c]1ccccc1 | 4.860 |
| C-H | C=CC=C(C(=O)C(=C)C)c1c[c]ccc1 + hydrogen atom, [H] | 4.887 |
| C-H | C=CC=C(C(=O)C(=C)C)c1cc[c]cc1 + hydrogen atom, [H] | 4.899 |
| C-H | C=CC=C(C(=O)C(=C)C)c1[c]cccc1 + hydrogen atom, [H] | 4.904 |
| C-C | vinyl radical, [CH]=C + [CH]=C(C(=O)C(=C)C)c1ccccc1 | 5.047 |

**O=C(C=CCCl)CBr**

| bond | radicals formed | bond dissociation enthalpy (eV) |
| --- | --- | --- |
| C-Br | [CH2]C(=O)C=CCCl + bromine atom, [Br] | 2.672 |
| C-Cl | [CH2]C=CC(=O)CBr + chlorine atom, [Cl] | 2.825 |
| C-C | O=[C]C=CCCl + [CH2]Br | 3.511 |
| C-H | O=C(C=C[CH]Cl)CBr + hydrogen atom, [H] | 3.532 |
| C-H | O=C([CH]Br)C=CCCl + hydrogen atom, [H] | 3.950 |
| C-C | O=[C]CBr + [CH]=CCCl | 4.141 |
| C-C | [CH]=CC(=O)CBr + [CH2]Cl | 4.295 |
| C-H | O=C(C=[C]CCl)CBr + hydrogen atom, [H] | 4.674 |
| C-H | O=C([C]=CCCl)CBr + hydrogen atom, [H] | 4.733 |

**CCC1C(=O)NC1CCO**

| bond | radicals formed | bond dissociation enthalpy (eV) |
| --- | --- | --- |
| C-C | [CH2]C1NC(=O)C1CC + [CH2]O | 3.777 |
| C-C | methyl radical, [CH3] + [CH2]C1C(=O)NC1CCO | 3.882 |
| C-C | CCC1[CH]NC1=O + [CH2]CO | 3.937 |
| C-C | ethyl radical, [CH2]C + O=C1[CH]C(CCO)N1 | 3.948 |
| C-O | [CH2]CC1NC(=O)C1CC + hydroxyl radical, [OH] | 4.118 |
| C-H | CCC1C(=O)NC1C[CH]O + hydrogen atom, [H] | 4.130 |
| C-H | CCC1[C](CCO)NC1=O + hydrogen atom, [H] | 4.187 |
| C-H | CC[C]1C(=O)NC1CCO + hydrogen atom, [H] | 4.232 |
| C-H | C[CH]C1C(=O)NC1CCO + hydrogen atom, [H] | 4.240 |
| C-H | CCC1C(=O)NC1[CH]CO + hydrogen atom, [H] | 4.374 |
| C-H | [CH2]CC1C(=O)NC1CCO + hydrogen atom, [H] | 4.394 |
| O-H | CCC1C(=O)NC1CC[O] + hydrogen atom, [H] | 4.590 |
| N-H | CCC1C(=O)[N]C1CCO + hydrogen atom, [H] | 4.674 |

**CB(C)CCC(C)=O**

| bond | radicals formed | bond dissociation enthalpy (eV) |
| --- | --- | --- |
| C-C | [CH2]B(C)C + [CH2]C(C)=O | 3.328 |
| C-C | [CH2]CB(C)C + acetyl radical, C[C]=O | 3.470 |
| C-C | CB(C)CC[C]=O + methyl radical, [CH3] | 3.644 |
| C-H | CB(C)C[CH]C(C)=O + hydrogen atom, [H] | 3.858 |
| C-H | CB(C)[CH]CC(C)=O + hydrogen atom, [H] | 3.994 |
| C-H | [CH2]B(C)CCC(C)=O + hydrogen atom, [H] | 4.210 |
| C-B | C[B]C + [CH2]CC(C)=O | 4.386 |
| C-B | methyl radical, [CH3] + C[B]CCC(C)=O | 4.481 |

**CC(=O)NCOC(=O)CC=O**

| bond | radicals formed | bond dissociation enthalpy (eV) |
| --- | --- | --- |
| C-C | [CH2]C(=O)OCNC(C)=O + formyl radical, [CH]=O | 3.355 |
| C-C | CC(=O)NCO[C]=O + [CH2]C=O | 3.677 |
| C-O | [CH2]NC(C)=O + [O]C(=O)CC=O | 3.814 |
| C-C | methyl radical, [CH3] + O=[C]NCOC(=O)CC=O | 3.870 |
| C-H | CC(=O)NCOC(=O)C[C]=O + hydrogen atom, [H] | 3.891 |
| C-H | CC(=O)NCOC(=O)[CH]C=O + hydrogen atom, [H] | 3.938 |
| C-N | acetyl radical, C[C]=O + [NH]COC(=O)CC=O | 4.252 |
| C-H | [CH2]C(=O)NCOC(=O)CC=O + hydrogen atom, [H] | 4.267 |
| C-N | CC([NH])=O + [CH2]OC(=O)CC=O | 4.297 |
| C-H | CC(=O)N[CH]OC(=O)CC=O + hydrogen atom, [H] | 4.310 |
| C-O | CC(=O)NC[O] + O=[C]CC=O | 4.378 |
| N-H | CC(=O)[N]COC(=O)CC=O + hydrogen atom, [H] | 4.788 |

**CN(c1cnns1)c1scc(F)c1B(O)O**

| bond | radicals formed | bond dissociation enthalpy (eV) |
| --- | --- | --- |
| C-N | methyl radical, [CH3] + OB(O)c1c(F)csc1[N]c1cnns1 | 2.517 |
| C-N | C[N]c1scc(F)c1B(O)O + [c]1cnns1 | 3.456 |
| C-N | C[N]c1cnns1 + OB(O)c1[c]scc1F | 3.788 |
| C-H | [CH2]N(c1cnns1)c1scc(F)c1B(O)O + hydrogen atom, [H] | 4.071 |
| C-H | CN(c1[c]nns1)c1scc(F)c1B(O)O + hydrogen atom, [H] | 5.045 |
| O-H | CN(c1cnns1)c1scc(F)c1B([O])O + hydrogen atom, [H] | 5.073 |
| C-H | CN(c1cnns1)c1s[c]c(F)c1B(O)O + hydrogen atom, [H] | 5.179 |
| C-F | CN(c1cnns1)c1sc[c]c1B(O)O + fluorine atom, [F] | 5.467 |
| C-B | CN(c1[c]c(F)cs1)c1cnns1 + O[B]O | 5.583 |
| B-O | CN(c1cnns1)c1scc(F)c1[B]O + hydroxyl radical, [OH] | 6.603 |

**CC(=O)NC(F)CC(F)(F)F**

| bond | radicals formed | bond dissociation enthalpy (eV) |
| --- | --- | --- |
| C-C | methyl radical, [CH3] + O=[C]NC(F)CC(F)(F)F | 3.904 |
| C-C | CC(=O)N[CH]F + [CH2]C(F)(F)F | 3.960 |
| C-N | acetyl radical, C[C]=O + [NH]C(F)CC(F)(F)F | 4.142 |
| C-H | CC(=O)N[C](F)CC(F)(F)F + hydrogen atom, [H] | 4.240 |
| C-H | [CH2]C(=O)NC(F)CC(F)(F)F + hydrogen atom, [H] | 4.272 |
| C-C | [CH2]C(F)NC(C)=O + F[C](F)F | 4.307 |
| C-N | CC([NH])=O + F[CH]CC(F)(F)F | 4.310 |
| C-H | CC(=O)NC(F)[CH]C(F)(F)F + hydrogen atom, [H] | 4.502 |
| C-F | CC(=O)N[CH]CC(F)(F)F + fluorine atom, [F] | 4.713 |
| N-H | CC(=O)[N]C(F)CC(F)(F)F + hydrogen atom, [H] | 4.773 |
| C-F | CC(=O)NC(F)C[C](F)F + fluorine atom, [F] | 5.470 |